Reaction energies (computed, gas phase, 298.15 K, from a machine-learned potential, ±0.03 eV)

| reaction | reaction enthalpy (eV) | ΔG (eV) |
| --- | --- | --- |
| NNc1nnc[nH]1 + ClCl -> NNc1nnc(Cl)[nH]1 + Cl | -1.140 | -1.121 |
| NNc1nnc[nH]1 + O[N+](=O)[O-] -> NNc1nnc([N+](=O)[O-])[nH]1 + O | -1.054 | -0.996 |